Calculated electron affinities of radicals (isolated molecules, 298.15 K, ±3 kJ/mol):

radical: anion | electron affinity (kJ/mol)
C[N]C1(B(O)O)C(NCc2c[nH]nn2)CC1(OCO)C(C)=O: C[N-]C1(B(O)O)C(NCc2c[nH]nn2)CC1(OCO)C(C)=O | 181.9
CNC1(B([O])O)C(NCc2c[nH]nn2)CC1(OCO)C(C)=O: CNC1(B([O-])O)C(NCc2c[nH]nn2)CC1(OCO)C(C)=O | 357.4
CNC1(B(O)O)C([N]Cc2c[nH]nn2)CC1(OCO)C(C)=O: CNC1(B(O)O)C([N-]Cc2c[nH]nn2)CC1(OCO)C(C)=O | 192.6
CNC1(B(O)O)C(NCC2=C[N]N=N2)CC1(OCO)C(C)=O: CNC1(B(O)O)C(NCc2c[n-]nn2)CC1(OCO)C(C)=O | 350.7
CNC1(B(O)O)C(NCc2c[nH]nn2)CC1(OC[O])C(C)=O: CNC1(B(O)O)C(NCc2c[nH]nn2)CC1(OC[O-])C(C)=O | 362.5
[CH2]C(=O)C1(OCO)CC(NCc2c[nH]nn2)C1(NC)B(O)O: [CH2-]C(=O)C1(OCO)CC(NCc2c[nH]nn2)C1(NC)B(O)O | 286.3
CNC1(B([O])O)CCC(S(C)(=O)=O)CS1: CNC1(B([O-])O)CCC(S(C)(=O)=O)CS1 | 329.7
CNC1(B(O)O)CC[C](S(C)(=O)=O)CS1: CNC1(B(O)O)CC[C-](S(C)(=O)=O)CS1 | 204.8
[CH2]S(=O)(=O)C1CCC(NC)(B(O)O)SC1: [CH2-]S(=O)(=O)C1CCC(NC)(B(O)O)SC1 | 246.1
C[N]C1(C(=O)OCF)CCCCCO1: C[N-]C1(C(=O)OCF)CCCCCO1 | 165.7
C[N]C1(C(C)=O)CCCCC1OC(F)(F)F: C[N-]C1(C(C)=O)CCCCC1OC(F)(F)F | 176.3
[CH2]C(=O)C1(NC)CCCCC1OC(F)(F)F: [CH2-]C(=O)C1(NC)CCCCC1OC(F)(F)F | 225.8